Calculated proton affinities (isolated molecules, 298.15 K, ±0.5 kcal/mol)

**COC(C)CCl**

ion formed: atom | proton affinity (kcal/mol)
C[OH+]C(C)CCl: O | 196.8

**OCNCF**

OC[NH2+]CF: N | 202.6

**C=CCC=NCCO**

C=CCC=[NH+]CCO: N | 229.2

**CN(C)C1COC(O)C1**

C[NH+](C)C1COC(O)C1: N | 233.0
CN(C)C1C[OH+]C(O)C1: O | 199.6

**OB(O)n1cccn1**

OB(O)n1ccc[nH+]1: N | 218.2

**CC(=O)C=C(O)C(C)C**

CC(=[OH+])C=C(O)C(C)C: O | 208.5

**COC(O)C(O)CCF**

COC(O)C([OH2+])CCF: O | 199.5
C[OH+]C(O)C(O)CCF: O | 197.1
COC([OH2+])C(O)CCF: O | 195.5

**CCc1ccc(S)[nH]1**

CCc1ccc([SH2+])[nH]1: S | 189.1